Bond dissociation enthalpies, calculated (gas phase, 298.15 K, ±0.5 kcal/mol)

CC(=O)NC1C=CC2=CC=CC21

| bond | radicals formed | bond dissociation enthalpy (kcal/mol) |
| --- | --- | --- |
| C-H | CC(=O)NC1C=CC2=CC=C[C]21 + [H] (hydrogen atom) | 74.5 |
| C-N | CC([NH])=O + [CH]1C=CC2=CC=CC12 | 77.3 |
| C-H | CC(=O)N[C]1C=CC2=CC=CC12 + [H] (hydrogen atom) | 77.5 |
| C-C | [CH3] (methyl radical) + O=[C]NC1C=CC2=CC=CC21 | 88.4 |
| C-N | C[C]=O (acetyl radical) + [NH]C1C=CC2=CC=CC21 | 97.1 |
| C-H | [CH2]C(=O)NC1C=CC2=CC=CC21 + [H] (hydrogen atom) | 99.0 |
| N-H | CC(=O)[N]C1C=CC2=CC=CC21 + [H] (hydrogen atom) | 107.8 |
| C-H | CC(=O)NC1C=[C]C2=CC=CC21 + [H] (hydrogen atom) | 114.3 |
| C-H | CC(=O)NC1[C]=CC2=CC=CC21 + [H] (hydrogen atom) | 114.4 |
| C-H | CC(=O)NC1C=CC2=C[C]=CC21 + [H] (hydrogen atom) | 114.7 |
| C-H | CC(=O)NC1C=CC2=[C]C=CC21 + [H] (hydrogen atom) | 115.1 |
| C-H | CC(=O)NC1C=CC2=CC=[C]C21 + [H] (hydrogen atom) | 116.0 |

CCc1nccc(S(C)=O)n1

| bond | radicals formed | bond dissociation enthalpy (kcal/mol) |
| --- | --- | --- |
| C-S | CCc1nccc([S]=O)n1 + [CH3] (methyl radical) | 52.8 |
| C-S | CCc1n[c]ccn1 + C[S]=O | 60.6 |
| C-C | [CH3] (methyl radical) + [CH2]c1nccc(S(C)=O)n1 | 80.6 |
| C-H | C[CH]c1nccc(S(C)=O)n1 + [H] (hydrogen atom) | 88.4 |
| C-H | [CH2]S(=O)c1ccnc(CC)n1 + [H] (hydrogen atom) | 102.2 |
| C-H | [CH2]Cc1nccc(S(C)=O)n1 + [H] (hydrogen atom) | 102.3 |
| C-C | [CH2]C (ethyl radical) + CS(=O)c1ccn[c]n1 | 102.6 |
| C-H | CCc1n[c]cc(S(C)=O)n1 + [H] (hydrogen atom) | 106.5 |
| C-H | CCc1nc[c]c(S(C)=O)n1 + [H] (hydrogen atom) | 117.7 |

CC(O)[Si](C)(C)C

| bond | radicals formed | bond dissociation enthalpy (kcal/mol) |
| --- | --- | --- |
| C-C | [CH3] (methyl radical) + C[Si](C)(C)[CH]O | 80.7 |
| C-Si | C[CH]O + C[Si](C)C | 81.3 |
| C-H | C[C](O)[Si](C)(C)C + [H] (hydrogen atom) | 88.4 |
| C-O | C[CH][Si](C)(C)C + [OH] (hydroxyl radical) | 88.5 |
| C-Si | CC(O)[Si](C)C + [CH3] (methyl radical) | 93.0 |
| O-H | CC([O])[Si](C)(C)C + [H] (hydrogen atom) | 94.2 |
| C-H | [CH2]C(O)[Si](C)(C)C + [H] (hydrogen atom) | 98.5 |
| C-H | [CH2][Si](C)(C)C(C)O + [H] (hydrogen atom) | 101.5 |

CS(=O)(=O)c1cnc(C#N)cn1

| bond | radicals formed | bond dissociation enthalpy (kcal/mol) |
| --- | --- | --- |
| C-S | [CH3] (methyl radical) + N#Cc1cnc([S](=O)=O)cn1 | 73.8 |
| C-S | C[S](=O)=O + N#Cc1cn[c]cn1 | 73.8 |
| C-H | [CH2]S(=O)(=O)c1cnc(C#N)cn1 + [H] (hydrogen atom) | 104.9 |
| C-H | CS(=O)(=O)c1cnc(C#N)[c]n1 + [H] (hydrogen atom) | 110.0 |
| C-H | CS(=O)(=O)c1[c]nc(C#N)cn1 + [H] (hydrogen atom) | 110.9 |
| C-C | CS(=O)(=O)c1cn[c]cn1 + [C]#N | 123.5 |